## Conformers of CCO[C@@H]1[C@@H](CC)N[C@@H]2CC[C@H]3CC[C@](Br)(C(F)F)[C@@]312, computed (gas phase, atoms numbered as in the SMILES, hydrogens last, ±0.4 kJ/mol)

| conformer | shape | ΔE (kJ/mol) |
| --- | --- | --- |
| 1 | C1-C2-O3-C4 174°; C2-O3-C4-C5 -107°; C4-C5-C6-C7 -178°; C14-C15-C17-F18 -165° | 0.00 |
| 2 | C1-C2-O3-C4 -157°; C2-O3-C4-C5 -91°; C4-C5-C6-C7 176°; C14-C15-C17-F18 -179° | 7.14 |
| 3 | C1-C2-O3-C4 -174°; C2-O3-C4-C5 -97°; C4-C5-C6-C7 55°; C14-C15-C17-F18 -48° | 7.23 |
| 4 | C1-C2-O3-C4 178°; C2-O3-C4-C5 -107°; C4-C5-C6-C7 178°; C14-C15-C17-F18 -177° | 7.88 |
| 5 | C1-C2-O3-C4 76°; C2-O3-C4-C5 -128°; C4-C5-C6-C7 64°; C14-C15-C17-F18 -62° | 15.32 |